Relaxed molecules: computed positions (Å); atoms in the order of the SMILES, hydrogens last

## O=C(O)CC(=O)O/N=C/c1ccco1

| atom | x (Å) | y (Å) | z (Å) |
| --- | --- | --- | --- |
| O1 | 2.405 | 1.284 | 0.572 |
| C2 | 1.951 | 1.526 | -0.513 |
| O3 | 1.185 | 2.601 | -0.772 |
| C4 | 2.216 | 0.725 | -1.762 |
| C5 | 1.077 | 0.689 | -2.755 |
| O6 | 1.159 | 1.034 | -3.896 |
| O7 | -0.117 | 0.178 | -2.323 |
| N8 | -0.092 | -0.151 | -0.958 |
| C9 | -1.236 | -0.585 | -0.591 |
| C10 | -1.430 | -0.951 | 0.789 |
| C11 | -0.636 | -0.901 | 1.896 |
| C12 | -1.430 | -1.401 | 2.969 |
| C13 | -2.639 | -1.712 | 2.434 |
| O14 | -2.660 | -1.445 | 1.105 |
| H15 | 1.080 | 3.073 | 0.063 |
| H16 | 3.058 | 1.172 | -2.288 |
| H17 | 2.480 | -0.283 | -1.452 |
| H18 | -2.065 | -0.675 | -1.286 |
| H19 | 0.380 | -0.547 | 1.925 |
| H20 | -1.142 | -1.513 | 3.999 |
| H21 | -3.545 | -2.115 | 2.846 |

Bonds of each atom but hydrogen, with their lengths:
O1: C2 1.201
C2: O1 1.201, O3 1.345, C4 1.507
O3: C2 1.345, H15 0.965
C4: C2 1.507, C5 1.512, H16 1.089, H17 1.087
C5: C4 1.512, O6 1.195, O7 1.369
O6: C5 1.195
O7: C5 1.369, N8 1.404
N8: O7 1.404, C9 1.277
C9: N8 1.277, C10 1.441, H18 1.086
C10: C9 1.441, C11 1.363, O14 1.363
C11: C10 1.363, C12 1.425, H19 1.076
C12: C11 1.425, C13 1.358, H20 1.075
C13: C12 1.358, O14 1.356, H21 1.074
O14: C10 1.363, C13 1.356

Double bonds: O1=C2, C5=O6, N8=C9
Aromatic bonds: C10:C11, C10:O14, C11:C12, C12:C13, C13:O14

## FC/N=C/C=C/[C@@H]1CO1

| atom | x (Å) | y (Å) | z (Å) |
| --- | --- | --- | --- |
| F1 | 0.604 | 3.595 | -1.475 |
| C2 | -0.573 | 3.087 | -2.011 |
| N3 | -0.897 | 1.770 | -1.587 |
| C4 | -0.115 | 1.161 | -0.787 |
| C5 | -0.422 | -0.189 | -0.342 |
| C6 | 0.371 | -0.854 | 0.507 |
| C7 | 0.081 | -2.210 | 0.989 |
| C8 | 0.537 | -2.648 | 2.312 |
| O9 | 1.218 | -3.074 | 1.137 |
| H10 | -1.377 | 3.760 | -1.718 |
| H11 | -0.460 | 3.089 | -3.094 |
| H12 | 0.800 | 1.618 | -0.410 |
| H13 | -1.330 | -0.636 | -0.729 |
| H14 | 1.283 | -0.398 | 0.876 |
| H15 | -0.791 | -2.694 | 0.566 |
| H16 | 1.088 | -1.953 | 2.935 |
| H17 | -0.016 | -3.421 | 2.831 |

Bonds of each atom but hydrogen, with their lengths:
F1: C2 1.389
C2: F1 1.389, N3 1.421, H10 1.089, H11 1.089
N3: C2 1.421, C4 1.274
C4: N3 1.274, C5 1.454, H12 1.090
C5: C4 1.454, C6 1.339, H13 1.084
C6: C5 1.339, C7 1.468, H14 1.084
C7: C6 1.468, C8 1.466, O9 1.436, H15 1.083
C8: C7 1.466, O9 1.423, H16 1.084, H17 1.083
O9: C7 1.436, C8 1.423

Double bonds: N3=C4, C5=C6

## c1coc([C@@H]2COO2)c1

| atom | x (Å) | y (Å) | z (Å) |
| --- | --- | --- | --- |
| C1 | 2.427 | 0.539 | -0.140 |
| C2 | 2.131 | -0.717 | 0.279 |
| O3 | 0.793 | -0.931 | 0.260 |
| C4 | 0.217 | 0.220 | -0.188 |
| C5 | -1.245 | 0.250 | -0.314 |
| C6 | -2.114 | -0.493 | 0.681 |
| O7 | -2.858 | -1.056 | -0.421 |
| O8 | -1.761 | -0.636 | -1.350 |
| C9 | 1.173 | 1.152 | -0.446 |
| H10 | 3.408 | 0.969 | -0.221 |
| H11 | 2.732 | -1.543 | 0.610 |
| H12 | -1.575 | 1.272 | -0.503 |
| H13 | -1.578 | -1.267 | 1.227 |
| H14 | -2.749 | 0.096 | 1.337 |
| H15 | 0.999 | 2.149 | -0.812 |

Bonds of each atom but hydrogen, with their lengths:
C1: C2 1.357, C9 1.429, H10 1.074
C2: C1 1.357, O3 1.355, H11 1.074
O3: C2 1.355, C4 1.363
C4: O3 1.363, C5 1.468, C9 1.360
C5: C4 1.468, C6 1.516, O8 1.458, H12 1.090
C6: C5 1.516, O7 1.444, H13 1.088, H14 1.086
O7: C6 1.444, O8 1.498
O8: C5 1.458, O7 1.498
C9: C1 1.429, C4 1.360, H15 1.076

Aromatic bonds: C1:C2, C1:C9, C2:O3, O3:C4, C4:C9

## CCC[C@@](O)(Cl)OC

| atom | x (Å) | y (Å) | z (Å) |
| --- | --- | --- | --- |
| C1 | 0.124 | 1.703 | -1.963 |
| C2 | -0.500 | 0.672 | -1.033 |
| C3 | 0.550 | -0.300 | -0.509 |
| C4 | -0.042 | -1.342 | 0.416 |
| O5 | -0.914 | -2.126 | -0.279 |
| Cl6 | 1.366 | -2.409 | 1.012 |
| O7 | -0.709 | -0.860 | 1.521 |
| C8 | 0.011 | 0.025 | 2.369 |
| H9 | -0.627 | 2.389 | -2.351 |
| H10 | 0.880 | 2.294 | -1.443 |
| H11 | 0.607 | 1.220 | -2.812 |
| H12 | -1.274 | 0.112 | -1.557 |
| H13 | -0.990 | 1.172 | -0.196 |
| H14 | 1.017 | -0.838 | -1.333 |
| H15 | 1.343 | 0.230 | 0.015 |
| H16 | -1.368 | -2.687 | 0.359 |
| H17 | -0.639 | 0.215 | 3.215 |
| H18 | 0.228 | 0.965 | 1.862 |
| H19 | 0.937 | -0.435 | 2.709 |

Bonds of each atom but hydrogen, with their lengths:
C1: C2 1.522, H9 1.089, H10 1.091, H11 1.090
C2: C1 1.522, C3 1.524, H12 1.090, H13 1.091
C3: C2 1.524, C4 1.514, H14 1.089, H15 1.088
C4: C3 1.514, O5 1.363, Cl6 1.864, O7 1.378
O5: C4 1.363, H16 0.963
Cl6: C4 1.864
O7: C4 1.378, C8 1.422
C8: O7 1.422, H17 1.084, H18 1.090, H19 1.088